**Calculated bond strengths (isolated molecules, 298.15 K, ±1.8 kJ/mol)**

CP(C)CC(C=O)C=O:

bond: radicals formed | bond dissociation enthalpy (kJ/mol)
- C-P: methyl radical, [CH3] + C[P]CC(C=O)C=O | 310
- C-P: C[P]C + [CH2]C(C=O)C=O | 304
- C-C: [CH2]P(C)C + O=C[CH]C=O | 304
- C-C: CP(C)C[CH]C=O + formyl radical, [CH]=O | 286
- C-H: [CH2]P(C)CC(C=O)C=O + hydrogen atom, [H] | 407
- C-H: CP(C)[CH]C(C=O)C=O + hydrogen atom, [H] | 395
- C-H: CP(C)C[C](C=O)C=O + hydrogen atom, [H] | 336
- C-H: CP(C)CC([C]=O)C=O + hydrogen atom, [H] | 373

CSCC(F)C=O:

- C-S: methyl radical, [CH3] + O=CC(F)C[S] | 311
- C-S: C[S] + [CH2]C(F)C=O | 305
- C-C: [CH2]SC + O=C[CH]F | 307
- C-F: CSC[CH]C=O + fluorine atom, [F] | 426
- C-C: CSC[CH]F + formyl radical, [CH]=O | 336
- C-H: [CH2]SCC(F)C=O + hydrogen atom, [H] | 396
- C-H: CS[CH]C(F)C=O + hydrogen atom, [H] | 390
- C-H: CSC[C](F)C=O + hydrogen atom, [H] | 358
- C-H: CSCC(F)[C]=O + hydrogen atom, [H] | 377

N#CC(C=O)CF:

- C-C: [C]#N + O=C[CH]CF | 446
- C-C: N#C[CH]CF + formyl radical, [CH]=O | 303
- C-C: N#C[CH]C=O + [CH2]F | 320
- C-F: [CH2]C(C#N)C=O + fluorine atom, [F] | 465
- C-H: N#C[C](C=O)CF + hydrogen atom, [H] | 360
- C-H: N#CC([C]=O)CF + hydrogen atom, [H] | 383
- C-H: N#CC([CH]F)C=O + hydrogen atom, [H] | 423